Enthalpies of isomers, calculated (isolated molecules, 298.15 K)

C12H20BN3O5 (±1.3 kJ/mol):

isomer: ΔH relative to the lowest isomer listed (kJ/mol)
CC(=O)NCO[C@H]1C[C@@H](C#N)C[C@@H](N(B(O)O)C(C)=O)C1: 0.0
CC(=O)NCO[C@H]1C[C@@H](C#N)C[C@H](N(B(O)O)C(C)=O)C1: 0.8
CC(=O)NCO[C@H]1C[C@H](C#N)C[C@H](N(B(O)O)C(C)=O)C1: 4.8
CC(=O)NCO[C@H]1C[C@H](C#N)C[C@@H](N(B(O)O)C(C)=O)C1: 6.3

C19H22N2O (±4 kJ/mol):

O=C(Nc1ccccc1)N[C@H]1CCCc2ccccc2CC1: 0.0
C[C@H]1C[C@@H](C)[C@H]2CC[C@@]12NC(=O)c1nccc2ccccc12: 34.9
O=C(C[C@H]1CC[C@@H]2CCN[C@H]2C1)c1ccc2ncccc2c1: 48.0
C(=N\[C@H]1CCC[C@@H](OCc2cccnc2)C1)/c1ccccc1: 136.5

C14H12O5 (±3 kJ/mol):

COC(=O)c1ccccc1OC(=O)c1cocc1C: 0.0
C#C[C@H]1C[C@@H]1C(=O)OCOc1ccc(C(=O)O)cc1: 162.1

C6H13NO4 (±2 kJ/mol):

CN(C)COC(=O)[C@H](O)CO: 0.0
COC[C@H](NCCO)C(=O)O: 12.0
CN(C)[C@H](O)C(=O)OCCO: 15.7
CO[C@H](O)C(=O)OCN(C)C: 32.5
COCN[C@H](COC)C(=O)O: 43.4
COCOC(=O)[C@H](O)N(C)C: 44.5

C13H19Cl2N3O2 (±1.3 kJ/mol):

O=C(N[C@H]1C[C@H](Cl)CCN1C#CCl)[C@H]1CCN1CCO: 0.0
O=C(N[C@H]1C[C@H](Cl)CCN1C#CCl)[C@@H]1CCN1CCO: 0.4
O=C(N[C@H]1C[C@@H](Cl)CCN1C#CCl)[C@H]1CCN1CCO: 2.9
O=C(N[C@H]1C[C@@H](Cl)CCN1C#CCl)[C@@H]1CCN1CCO: 6.9

C7H9N5S (±1 kJ/mol):

CNN(C)c1nnc(/C=C\C#N)s1: 0.0
CNN(C)c1nnc(/C=C/C#N)s1: 1.5

C8H12F5NO4S (±1.2 kJ/mol):

NS(=O)(=O)[C@H]1C[C@@H](COC(F)F)[C@H](C(F)(F)F)CO1: 0.0
NS(=O)(=O)[C@H]1C[C@H](COC(F)F)[C@H](C(F)(F)F)CO1: 2.9
NS(=O)(=O)[C@H]1C[C@H](COC(F)F)[C@@H](C(F)(F)F)CO1: 3.0
NS(=O)(=O)[C@H]1C[C@@H](COC(F)F)[C@@H](C(F)(F)F)CO1: 8.1

C16H31BrFNO3Si (±1.4 kJ/mol):

CC[C@H]1C[C@H](CN)C[C@@](Br)(CCO)[C@]1(F)[C@H](C(=O)O)[Si](C)(C)C: 0.0
CC[C@H]1C[C@@H](CN)C[C@](Br)(CCO)[C@]1(F)[C@@H](C(=O)O)[Si](C)(C)C: 1.2
CC[C@H]1C[C@H](CN)C[C@](Br)(CCO)[C@@]1(F)[C@H](C(=O)O)[Si](C)(C)C: 1.4
CC[C@H]1C[C@H](CN)C[C@@](Br)(CCO)[C@@]1(F)[C@H](C(=O)O)[Si](C)(C)C: 10.5